Computed heats of reaction (gas phase, 298.15 K, ±0.4 to 1.2 kcal/mol):

reaction	type	reaction enthalpy (kcal/mol)
OCc1cccc(C#Cc2nncn2CN2CCCC2F)c1 + ClCl → OCc1cccc(C#Cc2nncn2CN2CC(Cl)CC2F)c1 + Cl	chlorination of a saturated carbon	-29.2
OCc1cccc(C#Cc2nncn2CN2CCCC2F)c1 + [H][H] → OCc1cccc(C=Cc2nncn2CN2CCCC2F)c1	hydrogenation of the C#C bond to C=C	-41.1
OCc1cccc(C#Cc2nncn2CN2CCCC2F)c1 + C → C#Cc1nncn1CN1CCCC1F + Cc1cccc(CO)c1	exchange of groups with methane	9.2
OCc1cccc(C#Cc2nncn2CN2CCCC2F)c1 → O=Cc1cccc(C#Cc2nncn2CN2CCCC2F)c1 + [H][H]	loss of hydrogen from the alcohol	13.9
O=[N+]([O-])C1CCC(F)CC1 + 3 [H][H] → NC1CCC(F)CC1 + 2 O	reduction of the nitro group with hydrogen	-103.2
O=[N+]([O-])C1CCC(F)CC1 + ClCl → O=[N+]([O-])C1(Cl)CCC(F)CC1 + Cl	chlorination of a saturated carbon	-27.8
O=[N+]([O-])C1CCC(F)CC1 + ClCl → O=[N+]([O-])C1CCC(F)(Cl)CC1 + Cl	chlorination of a saturated carbon	-32.2
CC(=O)c1cc(C(N)=O)cc(C(C)=O)n1 + O[N+](=O)[O-] → CC(=O)c1cc(C(N)=O)c([N+](=O)[O-])c(C(C)=O)n1 + O	nitration of the aromatic ring with nitric acid	-18.7
CC(=O)c1cc(C(N)=O)cc(C(C)=O)n1 + O → CC(=O)c1cc(C(N)=O)cc(C(C)(O)O)n1	hydration of the carbonyl group	-4.7
CC(=O)c1cc(C(N)=O)cc(C(C)=O)n1 + ClCl → CC(=O)c1cc(C(N)=O)c(Cl)c(C(C)=O)n1 + Cl	chlorination of the aromatic ring	-20.4
CC(=O)c1cc(C(N)=O)cc(C(C)=O)n1 + C#N → CC(=O)c1cc(C(N)=O)cc(C(C)(O)C#N)n1	addition of hydrogen cyanide to the carbonyl group	-9.8
OC(Cl)CCCl + C → CCC(O)Cl + CCl	exchange of groups with methane	4.3
OC(Cl)CCCl → C=CC(O)Cl + Cl	loss of hydrogen chloride	16.9
OC(Cl)CCCl + O → OC(O)CCCl + Cl	exchange of chlorine for hydroxyl	0.0
OC(Cl)CCCl + C → CC(O)Cl + CCCl	exchange of groups with methane	2.4
CC(C)N1CCN(CO)CC1 → CC(C)N1CCN(C=O)CC1 + [H][H]	loss of hydrogen from the alcohol	2.0
CC(C)N1CCN(CO)CC1 + ClCl → CC(C)N1CCN(CO)CC1Cl + Cl	chlorination of a saturated carbon	-35.2
CC(C)N1CCN(CO)CC1 + ClCl → CC(C)N1CCN(CO)C(Cl)C1 + Cl	chlorination of a saturated carbon	-34.2
CC(C)N1CCN(CO)CC1 + C → CC + CCN1CCN(CO)CC1	exchange of groups with methane	3.4
CC(C)c1c[nH]c2cc(F)ccc12 + O[N+](=O)[O-] → CC(C)c1c[nH]c2c([N+](=O)[O-])c(F)ccc12 + O	nitration of the aromatic ring with nitric acid	-27.0
CC(C)c1c[nH]c2cc(F)ccc12 + ClCl → CC(C)c1c[nH]c2cc(F)c(Cl)cc12 + Cl	chlorination of the aromatic ring	-26.7
CC(C)c1c[nH]c2cc(F)ccc12 + C → CC + CCc1c[nH]c2cc(F)ccc12	exchange of groups with methane	3.6
CC(C)c1c[nH]c2cc(F)ccc12 + O[N+](=O)[O-] → CC(C)c1c[nH]c2cc(F)cc([N+](=O)[O-])c12 + O	nitration of the aromatic ring with nitric acid	-26.3
NCc1ncc(C(N)=O)nn1 + C → CN + Cc1ncc(C(N)=O)nn1	exchange of groups with methane	3.6
NCc1ncc(C(N)=O)nn1 + ClCl → NCc1nnc(C(N)=O)c(Cl)n1 + Cl	chlorination of the aromatic ring	-25.1
NCc1ncc(C(N)=O)nn1 + O[N+](=O)[O-] → NCc1nnc(C(N)=O)c([N+](=O)[O-])n1 + O	nitration of the aromatic ring with nitric acid	-19.4
NCc1ncc(C(N)=O)nn1 + ClCl → NC(=O)c1cnc(C(N)Cl)nn1 + Cl	chlorination of a saturated carbon	-33.0